# Geometry, calculated (gas phase, Å, at the energy minimum)

30
C13H12F4O
H 0.2353 2.7094 -1.9254
H -2.5886 -2.4492 -1.7277
F 2.2549 3.0798 1.5773
H 0.8099 -0.2803 -1.4875
C -1.7126 -2.4026 -1.0984
H 1.3905 -3.7584 -0.9178
C -1.6780 -1.6151 0.0467
C 0.5434 -3.1511 -0.6355
C -0.5395 -1.5666 0.8547
H -0.0265 -1.1904 2.9340
H -0.6179 1.0822 3.0933
H 1.1766 1.0160 0.4778
H 0.2802 0.5338 -3.0606
H 1.4387 -2.3527 1.1351
C 0.5567 -2.3634 0.5081
O -0.2711 2.4751 0.7714
C 0.5375 0.6256 -2.0152
C 0.8360 1.9675 0.0556
C -0.7800 0.5796 2.1471
H -1.4573 0.9091 0.1225
F -0.6181 -3.9051 -2.5305
F 3.0721 2.5499 -0.3438
C -1.2478 1.4670 1.0353
C -0.4490 -0.7150 2.0554
H -2.5548 -1.0478 0.3252
C 0.5223 1.8064 -1.4007
C -0.5947 -3.1485 -1.4224
H -2.1448 2.0107 1.3247
F 1.6634 4.1743 -0.1812
C 1.9632 2.9599 0.2824
SMILES: C=C[C@H](OC/C=C\c1ccc(F)cc1)C(F)(F)F